# Bond dissociation enthalpies (computed, isolated molecules, 298.15 K, some bonds left out, ±0.02 eV)

## O=P(O)(O)Oc1ccc(C(F)(F)F)o1

bond	radicals formed	bond dissociation enthalpy (eV)
O-P	O=[P](O)Oc1ccc(C(F)(F)F)o1 + [OH] (hydroxyl radical)	5.345
O-P	O=[P](O)O + [O]c1ccc(C(F)(F)F)o1	3.108
C-O	[O]P(=O)(O)O + FC(F)(F)c1cc[c]o1	4.860
C-C	O=P(O)(O)Oc1cc[c]o1 + F[C](F)F	5.041
C-F	O=P(O)(O)Oc1ccc([C](F)F)o1 + [F] (fluorine atom)	5.154
O-H	[O]P(=O)(O)Oc1ccc(C(F)(F)F)o1 + [H] (hydrogen atom)	4.295
C-H	O=P(O)(O)Oc1[c]cc(C(F)(F)F)o1 + [H] (hydrogen atom)	5.332
C-H	O=P(O)(O)Oc1c[c]c(C(F)(F)F)o1 + [H] (hydrogen atom)	5.251

## CC12CCSC1OC2N

bond	radicals formed	bond dissociation enthalpy (eV)
C-C	[CH3] (methyl radical) + NC1OC2SCC[C]12	4.127
C-N	CC12[CH]OC1SCC2 + [NH2] (amino radical)	3.982
C-H	[CH2]C12CCSC1OC2N + [H] (hydrogen atom)	4.375
C-H	CC12[CH]CSC1OC2N + [H] (hydrogen atom)	4.269
C-H	CC12C[CH]SC1OC2N + [H] (hydrogen atom)	4.008
C-H	CC12CCS[C]1OC2N + [H] (hydrogen atom)	4.294
C-H	CC12CCSC1O[C]2N + [H] (hydrogen atom)	4.139
N-H	CC12CCSC1OC2[NH] + [H] (hydrogen atom)	4.419

## C=C(C)C1C=CCCC1

bond	radicals formed	bond dissociation enthalpy (eV)
C-C	C=[C]C1C=CCCC1 + [CH3] (methyl radical)	4.282
C-C	C=[C]C + [CH]1C=CCCC1	3.550
C-H	[CH]=C(C)C1C=CCCC1 + [H] (hydrogen atom)	4.858
C-H	[CH2]C(=C)C1C=CCCC1 + [H] (hydrogen atom)	3.826
C-H	C=C(C)[C]1C=CCCC1 + [H] (hydrogen atom)	3.255
C-H	C=C(C)C1[C]=CCCC1 + [H] (hydrogen atom)	4.750
C-H	C=C(C)C1C=[C]CCC1 + [H] (hydrogen atom)	4.730
C-H	C=C(C)C1C=C[CH]CC1 + [H] (hydrogen atom)	3.642
C-H	C=C(C)C1C=CC[CH]C1 + [H] (hydrogen atom)	4.296
C-H	C=C(C)C1[CH]CCC=C1 + [H] (hydrogen atom)	4.280

## COc1cc(SC)n[nH]1

bond	radicals formed	bond dissociation enthalpy (eV)
C-O	[CH3] (methyl radical) + CSc1cc([O])[nH]n1	2.401
C-O	C[O] (methoxy radical) + CSc1c[c][nH]n1	4.662
C-S	COc1c[c]n[nH]1 + C[S]	3.950
C-S	COc1cc([S])n[nH]1 + [CH3] (methyl radical)	2.942
C-H	[CH2]Oc1cc(SC)n[nH]1 + [H] (hydrogen atom)	4.299
C-H	COc1[c]c(SC)n[nH]1 + [H] (hydrogen atom)	5.267
C-H	[CH2]Sc1cc(OC)[nH]n1 + [H] (hydrogen atom)	4.114
N-H	COC1=CC(SC)=N[N]1 + [H] (hydrogen atom)	3.947

## FC(F)(F)c1nnc2ncoc2n1

bond	radicals formed	bond dissociation enthalpy (eV)
C-F	[F] (fluorine atom) + F[C](F)c1nnc2ncoc2n1	5.046
C-C	F[C](F)F + [c]1nnc2ncoc2n1	4.492
C-H	FC(F)(F)c1nnc2n[c]oc2n1 + [H] (hydrogen atom)	5.162

## CS(=O)(=O)c1nc2ccc(CO)cc2[nH]1

bond	radicals formed	bond dissociation enthalpy (eV)
C-S	[CH3] (methyl radical) + O=[S](=O)c1nc2ccc(CO)cc2[nH]1	3.225
C-S	C[S](=O)=O + OCc1ccc2n[c][nH]c2c1	3.610
C-C	CS(=O)(=O)c1nc2cc[c]cc2[nH]1 + [CH2]O	4.326
C-O	[CH2]c1ccc2nc(S(C)(=O)=O)[nH]c2c1 + [OH] (hydroxyl radical)	3.516
C-H	[CH2]S(=O)(=O)c1nc2ccc(CO)cc2[nH]1 + [H] (hydrogen atom)	4.547
C-H	CS(=O)(=O)c1nc2[c]cc(CO)cc2[nH]1 + [H] (hydrogen atom)	4.981
C-H	CS(=O)(=O)c1nc2c[c]c(CO)cc2[nH]1 + [H] (hydrogen atom)	4.907
C-H	CS(=O)(=O)c1nc2ccc([CH]O)cc2[nH]1 + [H] (hydrogen atom)	3.572
O-H	CS(=O)(=O)c1nc2ccc(C[O])cc2[nH]1 + [H] (hydrogen atom)	4.546
C-H	CS(=O)(=O)c1nc2ccc(CO)[c]c2[nH]1 + [H] (hydrogen atom)	4.993
N-H	CS(=O)(=O)C1=Nc2ccc(CO)cc2[N]1 + [H] (hydrogen atom)	4.482

## C=Cc1c(CC)cccc1CO

bond	radicals formed	bond dissociation enthalpy (eV)
C-C	[CH]=C (vinyl radical) + CCc1[c]c(CO)ccc1	4.870
C-C	C=Cc1[c]cccc1CO + [CH2]C (ethyl radical)	4.289
C-C	[CH2]c1cccc(CO)c1C=C + [CH3] (methyl radical)	3.340
C-C	C=Cc1[c]cccc1CC + [CH2]O	4.166
C-O	[CH2]c1cccc(CC)c1C=C + [OH] (hydroxyl radical)	3.517
C-H	[CH]=Cc1c(CC)cccc1CO + [H] (hydrogen atom)	4.777
C-H	C=[C]c1c(CC)cccc1CO + [H] (hydrogen atom)	4.260
C-H	C=Cc1c([CH]C)cccc1CO + [H] (hydrogen atom)	3.791
C-H	[CH2]Cc1cccc(CO)c1C=C + [H] (hydrogen atom)	4.400
C-H	C=Cc1c(CC)[c]ccc1CO + [H] (hydrogen atom)	4.874
C-H	C=Cc1c(CC)c[c]cc1CO + [H] (hydrogen atom)	4.877
C-H	C=Cc1c(CO)[c]ccc1CC + [H] (hydrogen atom)	4.896
C-H	C=Cc1c([CH]O)cccc1CC + [H] (hydrogen atom)	3.608
O-H	C=Cc1c(CC)cccc1C[O] + [H] (hydrogen atom)	4.543

## CC(=O)C(N)C(=O)NCC(=O)O

bond	radicals formed	bond dissociation enthalpy (eV)
C-C	[CH3] (methyl radical) + NC([C]=O)C(=O)NCC(=O)O	3.880
C-C	C[C]=O (acetyl radical) + N[CH]C(=O)NCC(=O)O	3.137
C-N	CC(=O)[CH]C(=O)NCC(=O)O + [NH2] (amino radical)	3.493
C-N	CC(=O)C(N)[C]=O + [NH]CC(=O)O	4.428
C-N	CC(=O)C(N)C([NH])=O + [CH2]C(=O)O	4.111
C-C	[CH2]NC(=O)C(N)C(C)=O + O=[C]O	3.689
C-O	CC(=O)C(N)C(=O)NC[C]=O + [OH] (hydroxyl radical)	4.758
C-H	[CH2]C(=O)C(N)C(=O)NCC(=O)O + [H] (hydrogen atom)	4.181
C-H	CC(=O)[C](N)C(=O)NCC(=O)O + [H] (hydrogen atom)	3.395
N-H	CC(=O)C([NH])C(=O)NCC(=O)O + [H] (hydrogen atom)	4.500
N-H	CC(=O)C(N)C(=O)[N]CC(=O)O + [H] (hydrogen atom)	4.870
C-H	CC(=O)C(N)C(=O)N[CH]C(=O)O + [H] (hydrogen atom)	3.653
O-H	CC(=O)C(N)C(=O)NCC([O])=O + [H] (hydrogen atom)	4.811